# Isomers of C7H4F3NO, calculated (gas phase, 298.15 K, ±0.5 kcal/mol)

isomer: ΔH relative to the lowest isomer listed (kcal/mol)
C#Cc1ccc(OC(F)(F)F)[nH]1: 39.7
C=C/C=C(/C(=O)C#N)C(F)(F)F: 34.9
N#CCc1ccc(C(F)(F)F)o1: 15.6
O=Cc1cnccc1C(F)(F)F: 4.8
O=Cc1ccncc1C(F)(F)F: 4.8
O=Cc1cncc(C(F)(F)F)c1: 2.0
O=Cc1ccc(C(F)(F)F)cn1: 0.6
O=Cc1cccc(C(F)(F)F)n1: 0.0